Distorted molecules, calculated positions (Å) and forces (meV/Å, ±9). Atoms in the order of the SMILES, hydrogens last

C#CCCC(=O)O/N=C\c1ccccc1

Energy above the relaxed shape: 2367 meV

26
positions, forces
C -3.510 1.740 4.773 -20 1659 5489
C -3.505 1.414 3.661 391 -1761 -5679
C -3.385 0.999 2.246 -2717 696 238
C -2.000 0.812 1.803 1270 -3556 -462
C -1.922 0.351 0.284 6254 1951 8297
O -2.812 0.241 -0.373 -7186 -1038 -5861
O -0.684 0.056 -0.143 1025 -413 -658
N 0.396 0.251 0.784 77 -164 -1744
C 1.505 -0.008 0.148 444 977 4586
C 1.949 -0.491 -1.070 -1176 -1546 -5138
C 0.974 -0.766 -2.163 6682 -895 -1589
C 1.680 -1.228 -3.452 -6411 769 2668
C 2.971 -1.497 -3.547 1204 709 -1587
C 3.822 -1.101 -2.579 3619 -430 3972
C 3.383 -0.713 -1.325 -2182 1177 2057
H -3.501 2.057 5.793 -67 -118 -303
H -4.021 0.123 2.073 387 -162 182
H -3.926 1.748 1.632 533 -93 230
H -1.415 1.642 2.018 1121 1623 -23
H -1.488 -0.017 2.431 -838 1156 -1053
H 2.318 0.165 0.879 -323 -55 -336
H -0.066 -0.679 -2.122 -1065 263 187
H 0.957 -1.433 -4.261 741 50 299
H 3.400 -1.750 -4.476 181 -670 -941
H 4.938 -1.285 -2.556 -1391 212 -836
H 4.014 -0.515 -0.383 -554 -340 -2000

CC(C)(C)c1cccnc1Oc1ccccc1

Energy above the relaxed shape: 8683 meV

34
positions, forces
C 3.624 0.626 -0.564 1539 -2153 1079
C 2.271 0.138 -0.560 -3887 -4356 -3592
C 1.525 0.397 -1.961 8192 545 -1341
C 2.276 -1.434 -0.433 852 1521 5502
C 1.298 0.615 0.363 2234 7132 5913
C 1.813 1.801 1.453 2149 -7028 -8110
C 0.955 2.248 2.241 -238 6021 6552
C -0.351 1.954 2.320 -6488 -3063 2278
N -0.860 0.872 1.649 2236 3094 -1652
C -0.032 0.500 0.541 -1876 -1769 2948
O -0.519 -0.531 -0.139 -4222 -3171 -1659
C -1.995 -0.848 -0.185 -400 5646 -1472
C -2.615 -1.951 0.335 8924 -2645 1738
C -3.866 -2.277 0.266 -3359 4790 -3023
C -4.741 -1.260 -0.411 8319 -669 2466
C -4.255 -0.072 -0.875 7589 -5722 3914
C -2.842 0.214 -0.783 1617 -3327 1318
H 4.093 0.458 0.401 243 -511 100
H 3.646 1.614 -0.643 74 4470 -717
H 4.241 0.217 -1.355 -97 -325 -44
H 0.634 0.022 -2.172 -3825 -1865 -120
H 1.543 1.485 -2.135 80 -424 -273
H 2.361 -0.200 -2.759 -2486 2022 1710
H 1.322 -1.913 -0.495 -663 105 529
H 2.849 -1.900 -1.110 2433 -1253 -2729
H 2.879 -1.664 0.680 -2030 341 -2936
H 2.839 2.029 1.418 892 324 195
H 1.429 2.944 3.017 -1244 -536 -918
H -1.187 2.356 3.234 3013 -989 -2813
H -1.729 -2.735 0.729 -2669 1805 -645
H -4.120 -3.200 0.575 -1639 -2715 938
H -5.584 -1.653 -0.434 -8177 -2088 -863
H -4.770 0.570 -1.265 -5964 6765 -4275
H -2.227 1.047 -1.148 -1122 28 3

CS(=O)(=O)O/C=C/CCc1ccccc1

Energy above the relaxed shape: 5842 meV

29
positions, forces
C -0.129 0.358 2.575 -2033 3334 1833
S 1.090 -0.677 3.141 -2448 -5735 241
O 1.698 -0.257 4.419 -1209 -995 -3469
O 0.392 -2.069 2.892 2786 4458 1872
O 2.065 -0.556 1.952 2725 804 -809
C 1.800 -1.034 0.632 -1 981 2319
C 2.091 -0.337 -0.420 1684 3247 -114
C 1.718 -0.701 -1.819 2120 -4245 -837
C 0.692 0.272 -2.513 4025 -881 -193
C -0.346 0.559 -1.604 -3255 -13806 -3720
C -0.842 1.542 -1.078 2318 11113 1113
C -1.945 1.817 -0.420 -7040 -3770 2810
C -2.921 0.734 -0.186 1949 1831 443
C -2.527 -0.507 -0.700 2134 76 -1339
C -1.398 -0.781 -1.487 707 7717 2685
H 0.206 1.430 2.564 17 -955 80
H -0.573 0.165 1.598 324 -688 218
H -0.894 0.315 3.412 519 2 -1222
H 1.361 -1.942 0.690 -1496 -2682 -98
H 2.693 0.634 -0.141 -1362 -1604 -1070
H 2.779 -0.915 -2.393 -2664 1127 816
H 1.345 -1.910 -1.788 419 3369 -25
H 0.444 -0.261 -3.459 -165 1161 578
H 1.255 1.204 -2.570 234 130 -1145
H -0.248 2.528 -1.263 -496 -1436 312
H -2.224 2.749 -0.065 -18 1760 479
H -3.828 0.779 0.492 1271 342 -1130
H -3.015 -1.372 -0.456 -1957 -1834 564
H -1.236 -1.713 -1.832 908 -2818 -1194

C=CCC[C@@](O)(C#N)C(F)(F)F

Energy above the relaxed shape: 3199 meV

20
positions, forces
C -1.537 -2.571 1.813 -1395 -2099 1779
C -0.376 -2.090 1.491 3617 1427 -2089
C -0.178 -1.284 0.137 -2209 -1252 625
C 0.222 0.102 0.383 2954 3284 2331
C 0.609 0.979 -0.847 -9101 2179 2827
O 1.563 0.449 -1.385 7472 -2960 -8730
C -0.755 1.049 -1.789 12872 -1639 8273
N -1.659 1.204 -2.342 -11177 1712 -6987
C 0.908 2.434 -0.601 -77 3050 6485
F 1.969 2.611 0.379 -1115 -1270 -2316
F -0.081 3.089 0.106 -19 -1061 -1268
F 1.210 3.184 -1.593 444 -128 -1686
H -2.384 -2.530 1.092 479 88 1120
H -1.525 -3.177 2.790 -795 876 -1741
H 0.600 -2.327 2.065 -1856 675 -741
H 0.474 -1.823 -0.521 496 -211 -314
H -1.180 -1.171 -0.367 777 -742 392
H 1.236 0.173 1.022 -2217 -228 -1087
H -0.561 0.642 0.934 318 -215 58
H 1.626 0.839 -2.368 531 -1488 3070